Computed bond dissociation enthalpy by substituent (isolated molecules, 298.15 K, machine-learned potential, ±0.5 kcal/mol):

substituent,molecule,product,bond dissociation enthalpy (kcal/mol)
bromo,NN1CC(Br)CC1=O,NN1CC(Br)[CH]C1=O + [H],93.7
tert-butyl,CC(C)(C)C1CC(=O)N(N)C1,CC(C)(C)C1[CH]C(=O)N(N)C1 + [H],94.4
H,NN1CCCC1=O,NN1CC[CH]C1=O + [H],94.8
phenyl,NN1CC(c2ccccc2)CC1=O,NN1CC(c2ccccc2)[CH]C1=O + [H],95.0
ethyl,CCC1CC(=O)N(N)C1,CCC1[CH]C(=O)N(N)C1 + [H],95.1
aminomethyl,NCC1CC(=O)N(N)C1,NCC1[CH]C(=O)N(N)C1 + [H],95.2
cyclopropyl,NN1CC(C2CC2)CC1=O,NN1CC(C2CC2)[CH]C1=O + [H],95.2
methyl,CC1CC(=O)N(N)C1,CC1[CH]C(=O)N(N)C1 + [H],95.3
isopropyl,CC(C)C1CC(=O)N(N)C1,CC(C)C1[CH]C(=O)N(N)C1 + [H],95.3
benzyl,NN1CC(Cc2ccccc2)CC1=O,NN1CC(Cc2ccccc2)[CH]C1=O + [H],95.3
methoxycarbonyl,COC(=O)C1CC(=O)N(N)C1,COC(=O)C1[CH]C(=O)N(N)C1 + [H],95.5
vinyl,C=CC1CC(=O)N(N)C1,C=CC1[CH]C(=O)N(N)C1 + [H],95.5
methylsulfonyl,CS(=O)(=O)C1CC(=O)N(N)C1,CS(=O)(=O)C1[CH]C(=O)N(N)C1 + [H],95.6
hydroxymethyl,NN1CC(CO)CC1=O,NN1CC(CO)[CH]C1=O + [H],95.9
carboxy,NN1CC(C(=O)O)CC1=O,NN1CC(C(=O)O)[CH]C1=O + [H],96.0
hydroxy,NN1CC(O)CC1=O,NN1CC(O)[CH]C1=O + [H],96.3
trifluoromethyl,NN1CC(C(F)(F)F)CC1=O,NN1CC(C(F)(F)F)[CH]C1=O + [H],96.5
dimethylamino,CN(C)C1CC(=O)N(N)C1,CN(C)C1[CH]C(=O)N(N)C1 + [H],96.6
acetoxy,CC(=O)OC1CC(=O)N(N)C1,CC(=O)OC1[CH]C(=O)N(N)C1 + [H],96.8
nitro,NN1CC([N+](=O)[O-])CC1=O,NN1CC([N+](=O)[O-])[CH]C1=O + [H],97.3